## Bond dissociation enthalpies of CN(C)C1COC(N(C)C)C1, calculated (isolated molecules, 298.15 K, machine-learned potential, ±0.5 kcal/mol)

bond: radicals formed; bond dissociation enthalpy (kcal/mol)
- C-H: CN(C)C1[CH]C(N(C)C)OC1 + [H] (hydrogen atom); 99.5
- C-H: CN(C)C1[CH]OC(N(C)C)C1 + [H] (hydrogen atom); 94.4
- C-H: [CH2]N(C)C1COC(N(C)C)C1 + [H] (hydrogen atom); 94.3
- C-H: [CH2]N(C)C1CC(N(C)C)CO1 + [H] (hydrogen atom); 93.7
- C-H: CN(C)[C]1CC(N(C)C)CO1 + [H] (hydrogen atom); 92.7
- C-H: CN(C)[C]1COC(N(C)C)C1 + [H] (hydrogen atom); 91.7
- C-N: C[N]C1CC(N(C)C)CO1 + [CH3] (methyl radical); 80.2
- C-N: CN(C)C1C[CH]OC1 + C[N]C; 79.8
- C-N: [CH3] (methyl radical) + C[N]C1COC(N(C)C)C1; 78.5
- C-N: C[N]C + CN(C)C1C[CH]CO1; 78.2